**Enthalpies of homolysis of CCC(CN)CCCl, calculated (isolated molecules, 298.15 K, ±1.9 kJ/mol)**

bond: radicals formed | enthalpy of homolysis (kJ/mol)
C-C: methyl radical, [CH3] + [CH2]C(CN)CCCl | 370
C-C: ethyl radical, [CH2]C + NC[CH]CCCl | 365
C-C: CC[CH]CCCl + [CH2]N | 339
C-N: [CH2]C(CC)CCCl + amino radical, [NH2] | 358
C-C: CC[CH]CN + [CH2]CCl | 368
C-C: [CH2]C(CC)CN + [CH2]Cl | 371
C-Cl: [CH2]CC(CC)CN + chlorine atom, [Cl] | 359
C-H: [CH2]CC(CN)CCCl + hydrogen atom, [H] | 422
C-H: C[CH]C(CN)CCCl + hydrogen atom, [H] | 410
C-H: CC[C](CN)CCCl + hydrogen atom, [H] | 410
C-H: CCC([CH]N)CCCl + hydrogen atom, [H] | 383
N-H: CCC(C[NH])CCCl + hydrogen atom, [H] | 415
C-H: CCC([CH]CCl)CN + hydrogen atom, [H] | 408
C-H: CCC(CN)C[CH]Cl + hydrogen atom, [H] | 407